Reaction enthalpies from bond strengths, computed (gas phase, 298.15 K, bond dissociation enthalpies in kJ/mol, ±3 kJ/mol):

CC(=O)CS(=O)(=O)NCc1ccccc1 + ClCl -> Cl + CC(=O)CS(=O)(=O)NCc1cccc(Cl)c1: ΔH -120.9 kJ/mol
  broken: H-C in CC(=O)CS(=O)(=O)NCc1ccccc1 472.2, Cl-Cl in ClCl 242.0
  formed: H-Cl in Cl 431.1, C-Cl in CC(=O)CS(=O)(=O)NCc1cccc(Cl)c1 404.0